**Computed isomers of C7H12OSi (gas phase, 298.15 K, ±0.8 kJ/mol)**

| isomer | relative enthalpy (kJ/mol) |
| --- | --- |
| C=CC/C=C\C(=O)C[SiH3] | 7 |
| C=CC/C=C/C(=O)C[SiH3] | 0 |